# Molecules in contact (computed, gas phase, best geometry found, against the relaxed molecules far apart, ±0.1 kcal/mol)

| pair | interaction energy (kcal/mol) |
| --- | --- |
| methylamine, CN with methane, C | -1.2 |
| C#CC#CC with dimethylamine, CNC | -4.0 |
| COC(=N)CBr with pyridine, c1ccncc1 | -4.9 |
| N=CC(F)F with hydrogen chloride, Cl | -7.6 |
| NC(=O)CS with hydrogen chloride, Cl | -8.2 |
| C=C[C@@H](O)CN with acetamide, CC(N)=O | -9.0 |
| ammonia, N with hydrogen fluoride, F | -12.5 |
| chloride, [Cl-] with methyl formate, COC=O | -13.1 |